Electron affinities of radicals (calculated, gas phase, 298.15 K, machine-learned potential, ±0.5 kcal/mol)

radical: anion; electron affinity (kcal/mol)
- [C]#CCC=C(C)CC#N: [C-]#CCC=C(C)CC#N; 76.8
- C#CCC=C(C)[CH]C#N: C#CCC=C(C)[CH-]C#N; 45.2
- [CH2]C(=O)CC1=CC(C(C)=O)C1: [CH2-]C(=O)CC1=CC(C(C)=O)C1; 53.3
- CC(=O)[CH]C1=CC(C(C)=O)C1: CC(=O)[CH-]C1=CC(C(C)=O)C1; 50.9
- CC(=O)CC1=C[C](C(C)=O)C1: CC(=O)CC1=C[C-](C(C)=O)C1; 40.7
- [CH2]C(=O)C1C=C(CC(C)=O)C1: [CH2-]C(=O)C1C=C(CC(C)=O)C1; 51.1
- [S]N1CCOC(Cc2ccccc2)C1: [S-]N1CCOC(Cc2ccccc2)C1; 35.5
- [C]#CC1CCNCC1: [C-]#CC1CCNCC1; 68.1
- C#CC1CC[N]CC1: C#CC1CC[N-]CC1; 22.9
- [NH]c1cscc1Cl: [NH-]c1cscc1Cl; 38.3
- C=COC(C=C[N]C(C)=O)c1ccc(C)cc1: C=COC(C=C[N-]C(C)=O)c1ccc(C)cc1; 62.3
- [CH2]C(=O)NC=CC(OC=C)c1ccc(C)cc1: C=COC(C=CNC([CH2-])=O)c1ccc(C)cc1; 47.1
- [CH2]C(=O)OCOCO: [CH2-]C(=O)OCOCO; 55.7
- CC(=O)OCOC[O]: CC(=O)OCOC[O-]; 62.9
- [C]#CCC(C)C[N+](=O)[O-]: [C-]#CCC(C)C[N+](=O)[O-]; 77.5